## Conformers, calculated (isolated molecules, atoms numbered as in the SMILES, hydrogens last, from a machine-learned potential, ±0.4 kJ/mol)

### C=C[C@@H](CC[C@H]1CCO[C@H]1C)c1c(NC)nc(Br)c(O)c1C#N

conformer	shape	relative energy (kJ/mol)
1	C1-C2-C3-C4 1°; C2-C3-C4-C5 179°; C3-C4-C5-C6 68°; C4-C5-C6-C7 72°; C2-C3-C12-C13 -64°	0.00
2	C1-C2-C3-C4 -143°; C2-C3-C4-C5 -63°; C3-C4-C5-C6 -175°; C4-C5-C6-C7 176°; C2-C3-C12-C13 -62°	7.61
3	C1-C2-C3-C4 -5°; C2-C3-C4-C5 -74°; C3-C4-C5-C6 172°; C4-C5-C6-C7 68°; C2-C3-C12-C13 -62°	7.86
4	C1-C2-C3-C4 -143°; C2-C3-C4-C5 -65°; C3-C4-C5-C6 -175°; C4-C5-C6-C7 66°; C2-C3-C12-C13 -62°	8.84
5	C1-C2-C3-C4 157°; C2-C3-C4-C5 -59°; C3-C4-C5-C6 -63°; C4-C5-C6-C7 177°; C2-C3-C12-C13 -49°	14.14

### C=C[C@@H](CCNC(C)=O)OC(=O)c1ncncn1

conformer	shape	relative energy (kJ/mol)
1	C1-C2-C3-C4 -118°; C2-C3-C4-C5 70°; C3-C4-C5-N6 83°; C4-C5-N6-C7 88°; C5-N6-C7-C8 -179°; hydrogen bond N6-H···N18 2.29 Å	0.00
2	C1-C2-C3-C4 129°; C2-C3-C4-C5 71°; C3-C4-C5-N6 78°; C4-C5-N6-C7 120°; C5-N6-C7-C8 -180°	2.97
3	C1-C2-C3-C4 115°; C2-C3-C4-C5 68°; C3-C4-C5-N6 80°; C4-C5-N6-C7 93°; C5-N6-C7-C8 -177°; hydrogen bond N6-H···N14 2.27 Å	3.17
4	C1-C2-C3-C4 119°; C2-C3-C4-C5 -176°; C3-C4-C5-N6 -76°; C4-C5-N6-C7 -75°; C5-N6-C7-C8 -179°	3.79
5	C1-C2-C3-C4 -111°; C2-C3-C4-C5 -69°; C3-C4-C5-N6 -64°; C4-C5-N6-C7 97°; C5-N6-C7-C8 -176°	7.52

### C=C[C@@H](CCNc1cc[nH]c1S(N)(=O)=O)[C@@H]1C[C@H]1O

conformer	shape	relative energy (kJ/mol)
1	C1-C2-C3-C4 127°; C2-C3-C4-C5 72°; C3-C4-C5-N6 80°; C4-C5-N6-C7 65°; C5-N6-C7-C8 22°; hydrogen bond N6-H···O19 2.20 Å; hydrogen bond O19-H···O14 1.88 Å	0.00
2	C1-C2-C3-C4 116°; C2-C3-C4-C5 -55°; C3-C4-C5-N6 -58°; C4-C5-N6-C7 177°; C5-N6-C7-C8 27°; hydrogen bond N6-H···O14 2.20 Å	1.00
3	C1-C2-C3-C4 119°; C2-C3-C4-C5 -180°; C3-C4-C5-N6 53°; C4-C5-N6-C7 60°; C5-N6-C7-C8 34°; hydrogen bond N6-H···O14 2.13 Å	10.66
4	C1-C2-C3-C4 115°; C2-C3-C4-C5 -52°; C3-C4-C5-N6 -60°; C4-C5-N6-C7 176°; C5-N6-C7-C8 28°; hydrogen bond N6-H···O15 2.14 Å	13.30
5	C1-C2-C3-C4 -14°; C2-C3-C4-C5 -70°; C3-C4-C5-N6 -174°; C4-C5-N6-C7 65°; C5-N6-C7-C8 27°; hydrogen bond N6-H···O14 2.16 Å	14.27

### C=C[C@@H](CCNc1cc[nH]c1S(N)(=O)=O)[C@H]1C[C@@H]1O

conformer	shape	relative energy (kJ/mol)
1	C1-C2-C3-C4 121°; C2-C3-C4-C5 -174°; C3-C4-C5-N6 -174°; C4-C5-N6-C7 68°; C5-N6-C7-C8 21°; hydrogen bond N6-H···O14 2.27 Å	0.00
2	C1-C2-C3-C4 118°; C2-C3-C4-C5 -62°; C3-C4-C5-N6 -61°; C4-C5-N6-C7 -88°; C5-N6-C7-C8 17°; hydrogen bond N6-H···O14 2.16 Å	1.55
3	C1-C2-C3-C4 119°; C2-C3-C4-C5 67°; C3-C4-C5-N6 -175°; C4-C5-N6-C7 67°; C5-N6-C7-C8 22°; hydrogen bond N6-H···O14 2.27 Å	2.38
4	C1-C2-C3-C4 121°; C2-C3-C4-C5 -61°; C3-C4-C5-N6 -175°; C4-C5-N6-C7 -175°; C5-N6-C7-C8 -24°; hydrogen bond N6-H···O14 2.11 Å	2.47
5	C1-C2-C3-C4 -11°; C2-C3-C4-C5 179°; C3-C4-C5-N6 56°; C4-C5-N6-C7 -177°; C5-N6-C7-C8 25°; hydrogen bond N6-H···O14 2.10 Å	6.40

### C=C[C@@H](CCNc1cc[nH]c1S(N)(=O)=O)[C@H]1C[C@H]1O

conformer	shape	relative energy (kJ/mol)
1	C1-C2-C3-C4 117°; C2-C3-C4-C5 -66°; C3-C4-C5-N6 -55°; C4-C5-N6-C7 -58°; C5-N6-C7-C8 -40°; hydrogen bond N6-H···O15 2.10 Å; hydrogen bond N13-H···O19 2.01 Å	0.00
2	C1-C2-C3-C4 125°; C2-C3-C4-C5 -70°; C3-C4-C5-N6 -74°; C4-C5-N6-C7 82°; C5-N6-C7-C8 50°; hydrogen bond N13-H···O19 1.90 Å; hydrogen bond O19-H···O15 2.21 Å	18.38
3	C1-C2-C3-C4 121°; C2-C3-C4-C5 -57°; C3-C4-C5-N6 78°; C4-C5-N6-C7 67°; C5-N6-C7-C8 23°	20.30
4	C1-C2-C3-C4 118°; C2-C3-C4-C5 -173°; C3-C4-C5-N6 -175°; C4-C5-N6-C7 69°; C5-N6-C7-C8 22°; hydrogen bond N6-H···O15 2.28 Å	25.30
5	C1-C2-C3-C4 117°; C2-C3-C4-C5 -178°; C3-C4-C5-N6 176°; C4-C5-N6-C7 175°; C5-N6-C7-C8 23°; hydrogen bond N6-H···O15 2.19 Å	27.95

### C=C[C@@](CN)(c1conc1CCO)[C@@]12CCOCC[C@@H]1SCNC2

conformer	shape	relative energy (kJ/mol)
1	C1-C2-C3-C4 -11°; C2-C3-C4-N5 -67°; C3-C4-N5-H30 -178°; C2-C3-C6-C7 -159°; N9-C10-C11-C12 -1°; hydrogen bond O13-H···N9 2.17 Å	0.00
2	C1-C2-C3-C4 -83°; C2-C3-C4-N5 -42°; C3-C4-N5-H30 -119°; C2-C3-C6-C7 -138°; N9-C10-C11-C12 50°; hydrogen bond O13-H···N9 2.05 Å	4.59
3	C1-C2-C3-C4 3°; C2-C3-C4-N5 75°; C3-C4-N5-H30 -169°; C2-C3-C6-C7 167°; N9-C10-C11-C12 85°; hydrogen bond O13-H···N5 1.91 Å	10.44
4	C1-C2-C3-C4 -3°; C2-C3-C4-N5 66°; C3-C4-N5-H30 53°; C2-C3-C6-C7 18°; N9-C10-C11-C12 -6°	11.49
5	C1-C2-C3-C4 19°; C2-C3-C4-N5 163°; C3-C4-N5-H30 -50°; C2-C3-C6-C7 121°; N9-C10-C11-C12 74°; hydrogen bond N5-H···N23 2.06 Å; hydrogen bond O13-H···N9 2.17 Å	13.29